## Enthalpies of isomers (calculated, isolated molecules, 298.15 K, machine-learned potential, ±0.3 kcal/mol)

### C11H22N2

isomer,enthalpy above the lowest of these (kcal/mol)
NC[C@@H]1CCC[C@@H]2C[C@@H](N)[C@@H]2CC1,0.0
NC[C@@H]1CCC[C@@H]2C[C@H](N)[C@H]2CC1,0.3
NC[C@@H]1CCC[C@@H]2C[C@@H](N)[C@H]2CC1,2.2
NC[C@@H]1CCC[C@@H]2C[C@H](N)[C@@H]2CC1,2.5

### C7H11F

isomer,enthalpy above the lowest of these (kcal/mol)
C=C[C@@H]1CC[C@@H](F)C1,0.0
C=C(C)C/C=C/CF,15.7
C=C[C@@H](F)CC1CC1,22.8
CC(C)(C)C1=C[C@@H]1F,35.2

### C11H20N6O3

isomer,enthalpy above the lowest of these (kcal/mol)
N[C@@H](O)[C@@H]1CN[C@H]2CNCN(CCc3nnoc3O)[C@@H]12,0.0
N[C@@H](O)[C@H]1CN[C@@H]2CNCN(CCc3nnoc3O)[C@@H]12,2.0
N[C@@H](O)[C@@H]1CN[C@@H]2CNCN(CCc3nnoc3O)[C@H]12,3.6
N[C@@H](O)[C@@H]1CN[C@@H]2CNCN(CCc3nnoc3O)[C@@H]12,5.9

### C8H8ClNO

isomer,enthalpy above the lowest of these (kcal/mol)
C/[N+]([O-])=C/c1ccc(Cl)cc1,0.0
C/[N+]([O-])=C\c1ccc(Cl)cc1,6.4

### C15H17N3O2

isomer,enthalpy above the lowest of these (kcal/mol)
O=C(c1nc[nH]n1)[C@@H]1CC[C@H]([C@@H](O)c2ccccc2)C1,0.0
O=C(c1nc[nH]n1)[C@@H]1CC[C@H]([C@H](O)c2ccccc2)C1,1.2
O=C(c1nc[nH]n1)[C@@H]1CC[C@@H]([C@@H](O)c2ccccc2)C1,1.7
O=C(c1nc[nH]n1)[C@@H]1CC[C@@H]([C@H](O)c2ccccc2)C1,1.8

### C12H20N4O3S2

isomer,enthalpy above the lowest of these (kcal/mol)
CS(=O)(=O)[C@@H]1CCN[C@@H](S)[C@H]1O[C@H]1CCCc2n[nH]nc21,0.0
CS(=O)(=O)[C@@H]1CCN[C@@H](S)[C@@H]1O[C@@H]1CCCc2n[nH]nc21,0.2
CS(=O)(=O)[C@@H]1CCN[C@@H](S)[C@H]1O[C@@H]1CCCc2n[nH]nc21,1.0
CS(=O)(=O)[C@@H]1CCN[C@H](S)[C@@H]1O[C@H]1CCCc2n[nH]nc21,1.3

### C12H19NS

isomer,enthalpy above the lowest of these (kcal/mol)
CC[C@@]1(C#N)CSC[C@@H]2CCC[C@H]2C1,0.0
CC[C@@]1(C#N)CSC[C@H]2CCC[C@H]2C1,1.3
CC[C@@]1(C#N)CSC[C@H]2CCC[C@@H]2C1,2.5
CC[C@@]1(C#N)CSC[C@@H]2CCC[C@@H]2C1,2.6

### C9H12FN3O2S

isomer,enthalpy above the lowest of these (kcal/mol)
O=S(=O)(Nc1cccnn1)[C@@H]1CCC[C@H]1F,0.0
O=S(=O)(Nc1cccnn1)[C@@H]1CCC[C@@H]1F,2.3